A distorted molecule, calculated positions (Å) and forces (kJ/mol/Å, ±0.9). Atoms in the order of the SMILES, hydrogens last

## CC(=O)O[C@H]1C=C1Cc1ccccc1

Energy above the relaxed shape: 235.6 kJ/mol

atom x y z Fx Fy Fz
C1 3.190 0.175 3.132 6.5 -16.3 -1.9
C2 2.215 -0.114 2.031 3.9 32.0 -39.7
O3 2.219 0.417 0.946 -16.3 -1.8 25.3
O4 1.320 -1.040 2.406 18.6 114.8 281.0
C5 0.215 -1.250 1.629 1128.2 -511.4 -606.8
C6 -1.008 -1.673 1.849 -564.4 -111.1 241.1
C7 -0.824 -0.570 1.178 -446.1 381.9 -48.0
C8 -1.304 0.675 0.539 -15.5 -10.2 -17.0
C9 -1.230 0.570 -0.967 3.0 0.9 -6.7
C10 0.010 0.522 -1.607 2.4 -0.1 -1.6
C11 0.075 0.406 -2.991 1.4 1.1 3.1
C12 -1.090 0.336 -3.748 -1.4 0.0 1.5
C13 -2.326 0.382 -3.113 -3.2 -0.5 -0.5
C14 -2.393 0.495 -1.728 -0.4 -0.7 -1.0
H15 2.657 0.573 3.994 -1.3 -1.1 -3.4
H16 3.677 -0.747 3.444 1.5 0.4 1.5
H17 3.926 0.892 2.787 1.1 -1.5 -2.4
H18 0.855 -1.965 0.599 -119.2 142.2 205.0
H19 -1.653 -2.350 2.377 -3.9 -10.2 -27.0
H20 -0.676 1.499 0.881 3.5 -4.8 1.5
H21 -2.329 0.877 0.851 2.0 -1.3 -4.7
H22 0.915 0.575 -1.016 -0.7 -2.0 -0.5
H23 1.040 0.373 -3.479 -0.5 -0.4 0.5
H24 -1.036 0.247 -4.823 0.4 0.1 -1.2
H25 -3.237 0.330 -3.694 2.4 0.3 1.7
H26 -3.356 0.530 -1.236 -1.7 -0.1 0.0